Conformers (computed, isolated molecules, atoms numbered as in the SMILES, hydrogens last, ±0.1 kcal/mol)

O=S(=O)(c1ccccc1)C1CCC1:

conformer: shape | ΔE (kcal/mol)
1: O1-S2-C4-C5 -159°; O1-S2-C10-C11 -45° | 0.00
2: O1-S2-C4-C5 24°; O1-S2-C10-C11 -169° | 0.85
3: O1-S2-C4-C5 24°; O1-S2-C10-C11 -166° | 1.22

O=S(=O)(c1ccccc1)[C@@H]1CC[C@@H]2CC[C@@H]3CCCC[C@@H]3N[C@@H]2C1:

1: O1-S2-C4-C5 145°; O1-S2-C10-C11 -58° | 0.00
2: O1-S2-C4-C5 -29°; O1-S2-C10-C11 -177° | 0.15
3: O1-S2-C4-C5 162°; O1-S2-C10-C11 56° | 0.23
4: O1-S2-C4-C5 -32°; O1-S2-C10-C11 -59° | 0.77
5: O1-S2-C4-C5 163°; O1-S2-C10-C11 55° | 1.03